# Computed enthalpies of homolysis (gas phase, 298.15 K, machine-learned potential, ±0.5 kcal/mol)

## NCC([SiH3])=C=O

{"bond": "C-N", "radicals_formed": "amino radical, [NH2] + [CH2]C([SiH3])=C=O", "enthalpy_of_homolysis_kcal_per_mol": 76.9}
{"bond": "C-C", "radicals_formed": "[CH2]N + O=C=[C][SiH3]", "enthalpy_of_homolysis_kcal_per_mol": 81.2}
{"bond": "C-H", "radicals_formed": "N[CH]C([SiH3])=C=O + hydrogen atom, [H]", "enthalpy_of_homolysis_kcal_per_mol": 86.6}
{"bond": "Si-H", "radicals_formed": "NCC([SiH2])=C=O + hydrogen atom, [H]", "enthalpy_of_homolysis_kcal_per_mol": 90.4}
{"bond": "C-Si", "radicals_formed": "NC[C]=C=O + [SiH3]", "enthalpy_of_homolysis_kcal_per_mol": 94.0}
{"bond": "N-H", "radicals_formed": "[NH]CC([SiH3])=C=O + hydrogen atom, [H]", "enthalpy_of_homolysis_kcal_per_mol": 101.1}

## CSc1nc(OC(C)=O)cs1

{"bond": "C-S", "radicals_formed": "methyl radical, [CH3] + CC(=O)Oc1csc([S])n1", "enthalpy_of_homolysis_kcal_per_mol": 67.2}
{"bond": "C-O", "radicals_formed": "CSc1nc([O])cs1 + acetyl radical, C[C]=O", "enthalpy_of_homolysis_kcal_per_mol": 68.1}
{"bond": "C-S", "radicals_formed": "C[S] + CC(=O)Oc1cs[c]n1", "enthalpy_of_homolysis_kcal_per_mol": 87.8}
{"bond": "C-C", "radicals_formed": "CSc1nc(O[C]=O)cs1 + methyl radical, [CH3]", "enthalpy_of_homolysis_kcal_per_mol": 94.3}
{"bond": "C-H", "radicals_formed": "[CH2]Sc1nc(OC(C)=O)cs1 + hydrogen atom, [H]", "enthalpy_of_homolysis_kcal_per_mol": 95.5}
{"bond": "C-H", "radicals_formed": "[CH2]C(=O)Oc1csc(SC)n1 + hydrogen atom, [H]", "enthalpy_of_homolysis_kcal_per_mol": 98.1}
{"bond": "C-O", "radicals_formed": "CSc1n[c]cs1 + CC([O])=O", "enthalpy_of_homolysis_kcal_per_mol": 102.0}
{"bond": "C-H", "radicals_formed": "CSc1nc(OC(C)=O)[c]s1 + hydrogen atom, [H]", "enthalpy_of_homolysis_kcal_per_mol": 118.8}